# Conformers (computed, isolated molecules, atoms numbered as in the SMILES, hydrogens last, from a machine-learned potential, ±0.4 kJ/mol)

## CC(=O)N[C@@H]1CCC[C@H]1C1CC1

{"conformer": "1", "shape": "C1-C2-N4-C5 178°; C2-N4-C5-C6 -173°; C8-C9-C10-C11 -90°", "relative_energy_kj_per_mol": 0.00}
{"conformer": "2", "shape": "C1-C2-N4-C5 179°; C2-N4-C5-C6 -170°; C8-C9-C10-C11 -95°", "relative_energy_kj_per_mol": 0.44}
{"conformer": "3", "shape": "C1-C2-N4-C5 175°; C2-N4-C5-C6 58°; C8-C9-C10-C11 -87°", "relative_energy_kj_per_mol": 0.65}
{"conformer": "4", "shape": "C1-C2-N4-C5 -179°; C2-N4-C5-C6 -103°; C8-C9-C10-C11 -82°", "relative_energy_kj_per_mol": 1.33}
{"conformer": "5", "shape": "C1-C2-N4-C5 180°; C2-N4-C5-C6 56°; C8-C9-C10-C11 43°", "relative_energy_kj_per_mol": 5.45}

## CC(=O)N[C@@H]1CCC[C@@H]1C=O

{"conformer": "1", "shape": "C1-C2-N4-C5 -173°; C2-N4-C5-C6 -148°; C8-C9-C10-O11 -105°", "relative_energy_kj_per_mol": 0.00}
{"conformer": "2", "shape": "C1-C2-N4-C5 -172°; C2-N4-C5-C6 -164°; C8-C9-C10-O11 -22°", "relative_energy_kj_per_mol": 1.95}
{"conformer": "3", "shape": "C1-C2-N4-C5 177°; C2-N4-C5-C6 -170°; C8-C9-C10-O11 -22°", "relative_energy_kj_per_mol": 2.23}
{"conformer": "4", "shape": "C1-C2-N4-C5 177°; C2-N4-C5-C6 68°; C8-C9-C10-O11 179°", "relative_energy_kj_per_mol": 3.69}
{"conformer": "5", "shape": "C1-C2-N4-C5 177°; C2-N4-C5-C6 -171°; C8-C9-C10-O11 -16°", "relative_energy_kj_per_mol": 4.72}

## CC(=O)N[C@@H]1CCC[C@H]1C=O

{"conformer": "1", "shape": "C1-C2-N4-C5 180°; C2-N4-C5-C6 66°; C8-C9-C10-O11 118°", "relative_energy_kj_per_mol": 0.00}
{"conformer": "2", "shape": "C1-C2-N4-C5 -179°; C2-N4-C5-C6 -173°; C8-C9-C10-O11 -4°", "relative_energy_kj_per_mol": 0.47}
{"conformer": "3", "shape": "C1-C2-N4-C5 179°; C2-N4-C5-C6 -176°; C8-C9-C10-O11 3°", "relative_energy_kj_per_mol": 1.95}
{"conformer": "4", "shape": "C1-C2-N4-C5 175°; C2-N4-C5-C6 -176°; C8-C9-C10-O11 112°", "relative_energy_kj_per_mol": 6.46}
{"conformer": "5", "shape": "C1-C2-N4-C5 178°; C2-N4-C5-C6 82°; C8-C9-C10-O11 123°", "relative_energy_kj_per_mol": 10.21}

## CC(=O)N[C@@H]1CCC[C@@H]1Cc1ccccc1

{"conformer": "1", "shape": "C1-C2-N4-C5 -179°; C2-N4-C5-C6 -171°; C8-C9-C10-C11 67°; C9-C10-C11-C12 71°", "relative_energy_kj_per_mol": 0.00}
{"conformer": "2", "shape": "C1-C2-N4-C5 176°; C2-N4-C5-C6 -150°; C8-C9-C10-C11 62°; C9-C10-C11-C12 78°", "relative_energy_kj_per_mol": 0.33}
{"conformer": "3", "shape": "C1-C2-N4-C5 176°; C2-N4-C5-C6 -87°; C8-C9-C10-C11 174°; C9-C10-C11-C12 -89°", "relative_energy_kj_per_mol": 1.33}
{"conformer": "4", "shape": "C1-C2-N4-C5 180°; C2-N4-C5-C6 58°; C8-C9-C10-C11 -179°; C9-C10-C11-C12 129°", "relative_energy_kj_per_mol": 1.71}
{"conformer": "5", "shape": "C1-C2-N4-C5 176°; C2-N4-C5-C6 -81°; C8-C9-C10-C11 64°; C9-C10-C11-C12 -99°", "relative_energy_kj_per_mol": 3.66}

## CC(=O)N[C@@H]1CCC[C@@H]1O

{"conformer": "1", "shape": "C1-C2-N4-C5 176°; C2-N4-C5-C6 -166°; C8-C9-O10-H23 -145°; hydrogen bond O10-H···O3 1.96 Å", "relative_energy_kj_per_mol": 0.00}
{"conformer": "2", "shape": "C1-C2-N4-C5 175°; C2-N4-C5-C6 -93°; C8-C9-O10-H23 66°", "relative_energy_kj_per_mol": 0.32}
{"conformer": "3", "shape": "C1-C2-N4-C5 -180°; C2-N4-C5-C6 65°; C8-C9-O10-H23 -56°; hydrogen bond O10-H···O3 1.99 Å", "relative_energy_kj_per_mol": 1.74}
{"conformer": "4", "shape": "C1-C2-N4-C5 176°; C2-N4-C5-C6 -79°; C8-C9-O10-H23 -40°", "relative_energy_kj_per_mol": 3.21}
{"conformer": "5", "shape": "C1-C2-N4-C5 -170°; C2-N4-C5-C6 -75°; C8-C9-O10-H23 58°", "relative_energy_kj_per_mol": 6.63}

## CC(=O)N[C@@H]1CCC[C@@H]1S(C)(=O)=O

{"conformer": "1", "shape": "C1-C2-N4-C5 -179°; C2-N4-C5-C6 -80°; C8-C9-S10-C11 -175°; hydrogen bond N4-H···O12 2.04 Å", "relative_energy_kj_per_mol": 0.00}
{"conformer": "2", "shape": "C1-C2-N4-C5 -180°; C2-N4-C5-C6 -156°; C8-C9-S10-C11 155°", "relative_energy_kj_per_mol": 1.28}
{"conformer": "3", "shape": "C1-C2-N4-C5 -171°; C2-N4-C5-C6 -78°; C8-C9-S10-C11 63°; hydrogen bond N4-H···O13 2.07 Å", "relative_energy_kj_per_mol": 4.44}
{"conformer": "4", "shape": "C1-C2-N4-C5 179°; C2-N4-C5-C6 -85°; C8-C9-S10-C11 76°; hydrogen bond N4-H···O12 2.04 Å", "relative_energy_kj_per_mol": 4.59}
{"conformer": "5", "shape": "C1-C2-N4-C5 -165°; C2-N4-C5-C6 -171°; C8-C9-S10-C11 70°", "relative_energy_kj_per_mol": 4.81}